Computed positions (Å) and forces (meV/Å, ±9), one bond to hydrogen stretched or pressed. Atoms in the order of the SMILES, hydrogens last

molecule                             bond    relaxed length (Å)  length (Å)  force on H, away from its neighbour (meV/Å)  energy above the relaxed shape (meV)
Cc1ccc(CSC(=O)C[C@H]2CO2)cc1         C4–H20  1.081               1.189       -2789                                        167
C=C[C@H](CC#CC)N=O                   C4–H15  1.090               1.003       3729                                         150
C=C[C@H](O)C[C@@H](C=C)[N+](=O)[O-]  C5–H18  1.092               1.421       -4426                                        983

## Cc1ccc(CSC(=O)C[C@H]2CO2)cc1

atom  x (Å)   y (Å)   z (Å)   Fx (meV/Å)  Fy (meV/Å)  Fz (meV/Å)
C1    -1.787  -1.018  3.527   14          -18         17
C2    -1.676  -0.823  2.042   21          -43         -54
C3    -1.951  0.412   1.460   -38         119         25
C4    -1.819  0.606   0.089   -488        2333        -1035
C5    -1.416  -0.438  -0.738  -14         90          -90
C6    -1.260  -0.230  -2.217  16          0           -7
S7    0.474   -0.341  -2.741  -6          1           16
C8    1.036   1.214   -2.123  38          -14         -28
O9    0.294   2.058   -1.679  -22         33          4
C10   2.537   1.385   -2.156  -4          -20         -1
C11   3.201   0.936   -0.872  -2          -10         -8
C12   2.464   0.504   0.315   -13         6           -6
O13   3.100   -0.446  -0.549  2           -2          8
C14   -1.141  -1.679  -0.162  -13         25          83
C15   -1.270  -1.867  1.208   -3          11          -14
H16   -1.982  -2.061  3.773   -1          15          -7
H17   -2.589  -0.413  3.943   -10         7           6
H18   -0.862  -0.729  4.028   -4          -1          -7
H19   -2.271  1.236   2.086   5           -10         -5
H20   -2.036  1.675   -0.385  513         -2508       1107
H21   -1.774  -1.002  -2.788  0           -11         0
H22   -1.636  0.745   -2.520  -4          -2          8
H23   2.733   2.447   -2.304  1           4           4
H24   2.972   0.825   -2.985  -3          9           1
H25   4.196   1.343   -0.729  4           4           5
H26   1.381   0.483   0.299   13          1           -2
H27   2.925   0.610   1.289   -3          -1          -1
H28   -0.814  -2.499  -0.787  6           -13         -20
H29   -1.054  -2.837  1.636   -3          -3          1

## C=C[C@H](CC#CC)N=O

atom  x (Å)   y (Å)   z (Å)   Fx (meV/Å)  Fy (meV/Å)  Fz (meV/Å)
C1    3.103   0.806   -1.336  1           -13         6
C2    1.809   1.120   -1.324  -14         -10         15
C3    0.850   0.592   -0.306  0           62          47
C4    -0.341  -0.116  -0.963  -1257       2556        2075
C5    -1.261  -0.671  0.027   -39         26          55
C6    -1.985  -1.104  0.888   7           4           -8
C7    -2.871  -1.625  1.925   8           -23         -22
N8    0.288   1.773   0.427   6           4           -9
O9    0.493   1.741   1.613   1           1           6
H10   3.528   0.146   -0.592  -6          7           -8
H11   3.767   1.198   -2.092  6           5           -6
H12   1.399   1.790   -2.070  0           7           -5
H13   1.345   -0.057  0.418   0           -4          -7
H14   -0.862  0.596   -1.604  -29         69          29
H15   0.018   -0.843  -1.553  1331        -2711       -2187
H16   -2.778  -1.037  2.836   -1          10          17
H17   -2.625  -2.659  2.160   -4          10          0
H18   -3.908  -1.586  1.598   -7          0           5

## C=C[C@H](O)C[C@@H](C=C)[N+](=O)[O-]

atom  x (Å)   y (Å)   z (Å)   Fx (meV/Å)  Fy (meV/Å)  Fz (meV/Å)
C1    0.039   3.345   0.670   -21         -11         -15
C2    0.588   2.187   1.033   -22         31          16
C3    -0.024  0.857   0.725   368         -104        246
O4    -0.318  0.143   1.926   -34         6           -45
C5    0.926   -0.024  -0.067  2869        -430        1899
C6    0.310   -1.392  -0.345  321         -35         182
C7    -0.874  -1.331  -1.254  -9          83          -61
C8    -2.089  -1.714  -0.870  19          -14         34
N9    1.374   -2.240  -1.000  17          -58         8
O10   1.800   -1.861  -2.080  -16         19          -4
O11   1.743   -3.241  -0.408  -20         47          -6
H12   0.499   4.291   0.911   8           7           2
H13   -0.889  3.370   0.111   7           6           0
H14   1.514   2.166   1.597   -11         -23         -12
H15   -0.943  1.009   0.149   34          -38         -56
H16   -0.857  0.709   2.481   -25         32          22
H17   1.177   0.462   -1.009  254         -31         122
H18   2.121   -0.194  0.682   -3717       524         -2345
H19   0.073   -1.903  0.581   -14         -10         15
H20   -0.695  -0.936  -2.247  -1          -7          12
H21   -2.265  -2.108  0.122   -1          7           -3
H22   -2.935  -1.639  -1.538  -6          -2          -11